Calculated enthalpies of homolysis (gas phase, 298.15 K, ±2 kJ/mol)

NC(=O)CNC(=O)C(N)Cl:

bond: radicals formed, enthalpy of homolysis (kJ/mol)
N-H: [NH]C(=O)CNC(=O)C(N)Cl + [H], 475
N-H: NC(=O)C[N]C(=O)C(N)Cl + [H], 457
N-H: [NH]C(Cl)C(=O)NCC(N)=O + [H], 437
C-N: [NH2] + NC(Cl)C(=O)NC[C]=O, 426
C-N: [NH]CC(N)=O + NC(Cl)[C]=O, 413
C-N: [CH2]C(N)=O + [NH]C(=O)C(N)Cl, 398
C-H: N[C](Cl)C(=O)NCC(N)=O + [H], 360
C-H: NC(=O)[CH]NC(=O)C(N)Cl + [H], 357
C-C: NC(=O)CN[C]=O + N[CH]Cl, 349
C-N: NC(=O)CNC(=O)[CH]Cl + [NH2], 347
C-C: N[C]=O + [CH2]NC(=O)C(N)Cl, 343
C-Cl: N[CH]C(=O)NCC(N)=O + [Cl], 302

NC(=O)CNC(=O)C(N)F:

N-H: [NH]C(=O)CNC(=O)C(N)F + [H], 478
N-H: NC(=O)C[N]C(=O)C(N)F + [H], 464
C-F: N[CH]C(=O)NCC(N)=O + [F], 434
N-H: [NH]C(F)C(=O)NCC(N)=O + [H], 430
C-N: [NH2] + NC(F)C(=O)NC[C]=O, 426
C-N: [NH]CC(N)=O + NC(F)[C]=O, 411
C-N: [CH2]C(N)=O + [NH]C(=O)C(N)F, 401
C-N: NC(=O)CNC(=O)[CH]F + [NH2], 370
C-H: N[C](F)C(=O)NCC(N)=O + [H], 368
C-C: NC(=O)CN[C]=O + N[CH]F, 363
C-H: NC(=O)[CH]NC(=O)C(N)F + [H], 361
C-C: N[C]=O + [CH2]NC(=O)C(N)F, 344